Calculated positions (Å), relaxed molecules. Atoms in the order of the SMILES, hydrogens last

# C=C(/C=C\C(C)(C)C)OC(C)=O

28
C=C(/C=C\C(C)(C)C)OC(C)=O
C 2.919 0.876 0.496
C 1.859 0.085 0.386
C 0.906 -0.237 1.467
C -0.409 0.008 1.505
C -1.325 0.703 0.524
C -0.621 1.728 -0.363
C -2.003 -0.358 -0.349
C -2.400 1.428 1.340
O 1.601 -0.486 -0.871
C 1.634 -1.844 -0.923
C 1.248 -2.323 -2.289
O 1.937 -2.535 0.009
H 3.117 1.381 1.429
H 3.581 1.035 -0.342
H 1.343 -0.756 2.311
H -0.922 -0.363 2.388
H -1.367 2.266 -0.951
H 0.077 1.265 -1.055
H -0.077 2.456 0.240
H -2.516 -1.101 0.263
H -2.737 0.109 -1.007
H -1.267 -0.874 -0.966
H -2.943 0.730 1.978
H -3.118 1.908 0.674
H -1.955 2.195 1.974
H 1.397 -3.395 -2.351
H 0.200 -2.087 -2.472
H 1.839 -1.811 -3.044

# C=C/C=C(\C(=O)CC=C)N(C)C

27
C=C/C=C(\C(=O)CC=C)N(C)C
C 3.951 0.086 1.552
C 2.731 0.416 1.102
C 1.712 -0.579 0.830
C 0.471 -0.335 0.347
C 0.029 1.067 0.040
O 0.192 1.978 0.823
C -0.570 1.317 -1.337
C -1.686 2.312 -1.296
C -2.887 2.092 -1.827
N -0.445 -1.325 -0.027
C -0.019 -2.696 0.153
C -1.798 -1.102 0.471
H 4.223 -0.947 1.729
H 4.695 0.840 1.758
H 2.482 1.456 0.952
H 2.008 -1.606 1.000
H -0.879 0.381 -1.797
H 0.263 1.712 -1.929
H -1.477 3.243 -0.786
H -3.118 1.164 -2.335
H -3.667 2.836 -1.772
H -0.794 -3.351 -0.240
H 0.900 -2.875 -0.399
H 0.148 -2.949 1.208
H -1.865 -1.263 1.553
H -2.479 -1.788 -0.031
H -2.123 -0.086 0.256